Enthalpies of isomers of C5H7F3O3Si, calculated (gas phase, 298.15 K, ±0.2 kcal/mol)

isomer	relative enthalpy (kcal/mol)
O=C([SiH3])/C=C/[C@@H](O)OC(F)(F)F	0.0
O=C([SiH3])/C=C\[C@@H](O)OC(F)(F)F	1.9